## Computed conformers (gas phase, atoms numbered as in the SMILES, hydrogens last, from a machine-learned potential, ±0.4 kJ/mol)

### c1cnc2cc(OC[C@H]3CCC[C@H]4NCC[C@H]34)ccc2c1

conformer: shape | relative energy (kJ/mol)
- 1: C5-C6-O7-C8 1°; C6-O7-C8-C9 180°; O7-C8-C9-C10 63°; C8 on C9 equatorial; N14 on C13 equatorial; C16 on C17 equatorial | 0.0
- 2: C5-C6-O7-C8 3°; C6-O7-C8-C9 177°; O7-C8-C9-C10 171°; C8 on C9 equatorial; N14 on C13 equatorial; C16 on C17 equatorial | 0.9
- 3: C5-C6-O7-C8 -3°; C6-O7-C8-C9 -77°; O7-C8-C9-C10 175°; C8 on C9 equatorial; N14 on C13 equatorial; C16 on C17 equatorial | 2.4
- 4: C5-C6-O7-C8 -176°; C6-O7-C8-C9 176°; O7-C8-C9-C10 -63°; C8 on C9 equatorial; N14 on C13 equatorial; C16 on C17 equatorial | 9.8

### c1cnc2cc(OC[C@H]3CCC[C@H]4NCC[C@@H]34)ccc2c1

- 1: C5-C6-O7-C8 3°; C6-O7-C8-C9 177°; O7-C8-C9-C10 179°; C8 on C9 equatorial; N14 on C13 equatorial; C16 on C17 axial | 0.0
- 2: C5-C6-O7-C8 0°; C6-O7-C8-C9 -179°; O7-C8-C9-C10 64°; C8 on C9 equatorial; N14 on C13 equatorial; C16 on C17 axial | 1.2
- 3: C5-C6-O7-C8 1°; C6-O7-C8-C9 80°; O7-C8-C9-C10 64°; C8 on C9 equatorial; N14 on C13 equatorial; C16 on C17 axial | 4.3
- 4: C5-C6-O7-C8 -178°; C6-O7-C8-C9 178°; O7-C8-C9-C10 177°; C8 on C9 equatorial; N14 on C13 equatorial; C16 on C17 axial | 8.7
- 5: C5-C6-O7-C8 3°; C6-O7-C8-C9 -101°; O7-C8-C9-C10 65°; C8 on C9 equatorial; N14 on C13 equatorial; C16 on C17 axial | 10.5

### c1cnc2cc(OC[C@H]3CCC[C@@H]4NCC[C@H]34)ccc2c1

- 1: C5-C6-O7-C8 1°; C6-O7-C8-C9 179°; O7-C8-C9-C10 -62°; C8 on C9 equatorial; N14 on C13 axial; C16 on C17 equatorial | 0.0
- 2: C5-C6-O7-C8 1°; C6-O7-C8-C9 -179°; O7-C8-C9-C10 65°; C8 on C9 equatorial; N14 on C13 axial; C16 on C17 equatorial | 0.1
- 3: C5-C6-O7-C8 2°; C6-O7-C8-C9 79°; O7-C8-C9-C10 59°; C8 on C9 equatorial; N14 on C13 axial; C16 on C17 equatorial | 2.7
- 4: C5-C6-O7-C8 2°; C6-O7-C8-C9 177°; O7-C8-C9-C10 173°; C8 on C9 equatorial; N14 on C13 axial; C16 on C17 equatorial | 5.0
- 5: C5-C6-O7-C8 2°; C6-O7-C8-C9 178°; O7-C8-C9-C10 171°; C8 on C9 equatorial; N14 on C13 axial; C16 on C17 equatorial | 8.1

### c1cnc2cc(OC[C@H]3CCC[C@@H]4NCC[C@@H]34)ccc2c1

- 1: C5-C6-O7-C8 0°; C6-O7-C8-C9 180°; O7-C8-C9-C10 62°; C8 on C9 axial; N14 on C13 equatorial; C16 on C17 equatorial | 0.0
- 2: C5-C6-O7-C8 2°; C6-O7-C8-C9 179°; O7-C8-C9-C10 159°; C8 on C9 axial; N14 on C13 equatorial; C16 on C17 equatorial | 2.4
- 3: C5-C6-O7-C8 -1°; C6-O7-C8-C9 180°; O7-C8-C9-C10 -67°; C8 on C9 axial; N14 on C13 equatorial; C16 on C17 equatorial | 3.6
- 4: C5-C6-O7-C8 -1°; C6-O7-C8-C9 -178°; O7-C8-C9-C10 -65°; C8 on C9 axial; N14 on C13 equatorial; C16 on C17 equatorial | 3.6

### c1cnc2cc3c(cc2c1)NCCCN3

- 1: differs in other angles | 0.0
- 2: differs in other angles | 0.8

### c1cnc2cc3c(cc2n1)CCCC3

- 1: differs in other angles | 0.0
- 2: differs in other angles | 6.4